## Calculated heats of reaction (isolated molecules, 298.15 K, ±0.5 to 1.2 kcal/mol)

reaction: reaction enthalpy (kcal/mol)
- CC(N)(C#N)c1ccncc1 + ClCl ⇌ N#CC(N)(CCl)c1ccncc1 + Cl: -26.7
- Nc1cnoc1C(F)F + ClCl ⇌ Nc1cnoc1C(F)(F)Cl + Cl: -27.8
- CSc1cccc(P(C)(C)=O)c1 + O[N+](=O)[O-] ⇌ CSc1cc([N+](=O)[O-])cc(P(C)(C)=O)c1 + O: -29.8
- CSCNC(=O)OCC1CC1 + C ⇌ CC1CC1 + COC(=O)NCSC: 6.0
- O=[N+]([O-])c1cc(O)[nH]n1 + 3 [H][H] ⇌ Nc1cc(O)[nH]n1 + 2 O: -113.8
- CP(C)C=CBr + Cl ⇌ CP(C)C(Cl)CBr: -14.1
- C#CCSCC(N)=O + ClCl ⇌ C#CCSC(Cl)C(N)=O + Cl: -25.3
- NCNC(=O)c1cccc(Cc2ccccc2)c1 + C ⇌ Cc1cccc(Cc2ccccc2)c1 + NCNC=O: 9.0
- CC(=O)c1nc(Cc2ncno2)nc(C(Cl)C(F)(F)F)c1N(C)C + ClCl ⇌ CC(=O)c1nc(Cc2nc(Cl)no2)nc(C(Cl)C(F)(F)F)c1N(C)C + Cl: -25.8
- C=Cc1ccnc(N(C)C)n1 + Cl ⇌ CC(Cl)c1ccnc(N(C)C)n1: -14.1
- CN(C)C(O)C=CC=O + [H][H] ⇌ CN(C)C(O)CCC=O: -27.1
- CCC=CC=CC=CCC(=O)O + Br ⇌ CCCC(Br)C=CC=CCC(=O)O: -12.5